**Enthalpies of homolysis (computed, isolated molecules, 298.15 K, from a machine-learned potential, ±0.03 eV)**

**O=C1OCCC1c1ccc(C(F)(F)F)cc1**

bond: radicals formed; enthalpy of homolysis (eV)
- C-F: O=C1OCCC1c1ccc([C](F)F)cc1 + fluorine atom ([F]); 5.168
- C-H: O=C1OCCC1c1c[c]c(C(F)(F)F)cc1 + hydrogen atom ([H]); 4.956
- C-H: O=C1OCCC1c1[c]cc(C(F)(F)F)cc1 + hydrogen atom ([H]); 4.892
- C-C: O=C1OCCC1c1cc[c]cc1 + F[C](F)F; 4.800
- C-H: O=C1OC[CH]C1c1ccc(C(F)(F)F)cc1 + hydrogen atom ([H]); 4.301
- C-H: O=C1O[CH]CC1c1ccc(C(F)(F)F)cc1 + hydrogen atom ([H]); 4.227
- C-C: O=C1[CH]CCO1 + FC(F)(F)c1cc[c]cc1; 4.213
- C-H: O=C1OCC[C]1c1ccc(C(F)(F)F)cc1 + hydrogen atom ([H]); 3.572

**O=C1OCCC1c1ccc(Cl)cc1**

- C-H: O=C1OCCC1c1c[c]c(Cl)cc1 + hydrogen atom ([H]); 4.968
- C-H: O=C1OCCC1c1[c]cc(Cl)cc1 + hydrogen atom ([H]); 4.871
- C-H: O=C1OC[CH]C1c1ccc(Cl)cc1 + hydrogen atom ([H]); 4.301
- C-C: O=C1[CH]CCO1 + Clc1cc[c]cc1; 4.225
- C-H: O=C1O[CH]CC1c1ccc(Cl)cc1 + hydrogen atom ([H]); 4.224
- C-Cl: O=C1OCCC1c1cc[c]cc1 + chlorine atom ([Cl]); 4.210
- C-H: O=C1OCC[C]1c1ccc(Cl)cc1 + hydrogen atom ([H]); 3.538

**O=C1OCCC1c1ccc(F)cc1**

- C-F: O=C1OCCC1c1cc[c]cc1 + fluorine atom ([F]); 5.490
- C-H: O=C1OCCC1c1c[c]c(F)cc1 + hydrogen atom ([H]); 5.002
- C-H: O=C1OCCC1c1[c]cc(F)cc1 + hydrogen atom ([H]); 4.875
- C-H: O=C1OC[CH]C1c1ccc(F)cc1 + hydrogen atom ([H]); 4.299
- C-C: O=C1[CH]CCO1 + Fc1cc[c]cc1; 4.230
- C-H: O=C1O[CH]CC1c1ccc(F)cc1 + hydrogen atom ([H]); 4.222
- C-H: O=C1OCC[C]1c1ccc(F)cc1 + hydrogen atom ([H]); 3.541

**O=C1OCCC1c1ccc([N+](=O)[O-])cc1**

- C-H: O=C1OCCC1c1c[c]c([N+](=O)[O-])cc1 + hydrogen atom ([H]); 5.018
- C-H: O=C1OCCC1c1[c]cc([N+](=O)[O-])cc1 + hydrogen atom ([H]); 4.893
- C-H: O=C1OC[CH]C1c1ccc([N+](=O)[O-])cc1 + hydrogen atom ([H]); 4.303
- C-H: O=C1O[CH]CC1c1ccc([N+](=O)[O-])cc1 + hydrogen atom ([H]); 4.231
- C-C: O=C1[CH]CCO1 + O=[N+]([O-])c1cc[c]cc1; 4.222
- C-H: O=C1OCC[C]1c1ccc([N+](=O)[O-])cc1 + hydrogen atom ([H]); 3.562
- C-N: O=C1OCCC1c1cc[c]cc1 + O=[N+][O-]; 3.195